Computed conformers (gas phase, atoms numbered as in the SMILES, hydrogens last, machine-learned potential, ±0.4 kJ/mol):

O=C(O)Cc1cccc(F)c1:

conformer: shape | ΔE (kJ/mol)
1: O1-C2-O3-H12 -2°; O1-C2-C4-C5 96°; C2-C4-C5-C6 -81° | 0.00
2: O1-C2-O3-H12 1°; O1-C2-C4-C5 -88°; C2-C4-C5-C6 -115° | 0.11
3: O1-C2-O3-H12 0°; O1-C2-C4-C5 3°; C2-C4-C5-C6 -86° | 1.35
4: O1-C2-O3-H12 -177°; O1-C2-C4-C5 158°; C2-C4-C5-C6 91° | 14.59
5: O1-C2-O3-H12 -179°; O1-C2-C4-C5 11°; C2-C4-C5-C6 -69° | 23.12

O=C(O)Cc1cccc([N+](=O)[O-])c1:

1: O1-C2-O3-H14 -1°; O1-C2-C4-C5 86°; C2-C4-C5-C6 -65°; C8-C9-N10-O11 -179° | 0.00
2: O1-C2-O3-H14 -1°; O1-C2-C4-C5 91°; C2-C4-C5-C6 -75°; C8-C9-N10-O11 180° | 0.05
3: O1-C2-O3-H14 0°; O1-C2-C4-C5 -2°; C2-C4-C5-C6 -92°; C8-C9-N10-O11 2° | 0.67
4: O1-C2-O3-H14 -177°; O1-C2-C4-C5 149°; C2-C4-C5-C6 -77°; C8-C9-N10-O11 0° | 19.20
5: O1-C2-O3-H14 -178°; O1-C2-C4-C5 165°; C2-C4-C5-C6 90°; C8-C9-N10-O11 -1° | 20.00

O=C(O)c1cccc(-c2ccc(F)cc2)c1:

1: O1-C2-O3-H17 0°; O1-C2-C4-C5 -179°; C7-C8-C9-C10 -142° | 0.00
2: O1-C2-O3-H17 0°; O1-C2-C4-C5 1°; C7-C8-C9-C10 39° | 0.22
3: O1-C2-O3-H17 173°; O1-C2-C4-C5 159°; C7-C8-C9-C10 -142° | 24.98
4: O1-C2-O3-H17 173°; O1-C2-C4-C5 161°; C7-C8-C9-C10 142° | 25.35
5: O1-C2-O3-H17 172°; O1-C2-C4-C5 -21°; C7-C8-C9-C10 -41° | 25.65

O=C(O)c1cccc(-c2ccccc2)c1:

1: O1-C2-O3-H16 0°; O1-C2-C4-C5 -179°; C7-C8-C9-C10 38° | 0.00
2: O1-C2-O3-H16 0°; O1-C2-C4-C5 1°; C7-C8-C9-C10 39° | 0.11
3: O1-C2-O3-H16 -173°; O1-C2-C4-C5 -158°; C7-C8-C9-C10 -39° | 24.68
4: O1-C2-O3-H16 -172°; O1-C2-C4-C5 21°; C7-C8-C9-C10 -139° | 24.79
5: O1-C2-O3-H16 -173°; O1-C2-C4-C5 -161°; C7-C8-C9-C10 38° | 25.02

O=C(O)c1cccc(-c2cccs2)c1:

1: O1-C2-O3-H15 0°; O1-C2-C4-C5 1°; C7-C8-C9-C10 -152° | 0.00
2: O1-C2-O3-H15 0°; O1-C2-C4-C5 179°; C7-C8-C9-C10 -179° | 0.50
3: O1-C2-O3-H15 -173°; O1-C2-C4-C5 -159°; C7-C8-C9-C10 -156° | 24.75
4: O1-C2-O3-H15 173°; O1-C2-C4-C5 -19°; C7-C8-C9-C10 31° | 25.05
5: O1-C2-O3-H15 -172°; O1-C2-C4-C5 -160°; C7-C8-C9-C10 -28° | 25.68

O=C(O)c1cccc(-c2ccncc2)c1:

1: O1-C2-O3-H16 0°; O1-C2-C4-C5 180°; C7-C8-C9-C10 -143° | 0.00
2: O1-C2-O3-H16 0°; O1-C2-C4-C5 -1°; C7-C8-C9-C10 143° | 0.13
3: O1-C2-O3-H16 -173°; O1-C2-C4-C5 -159°; C7-C8-C9-C10 -37° | 25.77
4: O1-C2-O3-H16 -173°; O1-C2-C4-C5 -160°; C7-C8-C9-C10 -143° | 26.10
5: O1-C2-O3-H16 172°; O1-C2-C4-C5 -21°; C7-C8-C9-C10 -39° | 26.29